Computed conformers (gas phase, atoms numbered as in the SMILES, hydrogens last, ±0.4 kJ/mol):

C[Si](C)(C)OB(O)[C@H]1C[C@@H](CNc2ccco2)C1

conformer	shape	energy above the lowest (kJ/mol)
1	C1-Si2-O5-B6 -177°; Si2-O5-B6-O7 1°; O5-B6-O7-H28 179°; O5-B6-C8-C9 118°; C9-C10-C11-N12 39°	0.0
2	C1-Si2-O5-B6 175°; Si2-O5-B6-O7 7°; O5-B6-O7-H28 180°; O5-B6-C8-C9 -26°; C9-C10-C11-N12 171°	2.9
3	C1-Si2-O5-B6 -3°; Si2-O5-B6-O7 -178°; O5-B6-O7-H28 1°; O5-B6-C8-C9 76°; C9-C10-C11-N12 169°	5.6
4	C1-Si2-O5-B6 179°; Si2-O5-B6-O7 5°; O5-B6-O7-H28 180°; O5-B6-C8-C9 -8°; C9-C10-C11-N12 171°	5.7
5	C1-Si2-O5-B6 -179°; Si2-O5-B6-O7 3°; O5-B6-O7-H28 180°; O5-B6-C8-C9 -16°; C9-C10-C11-N12 -79°	9.0

C[Si](C)(C)OB(O)[C@H]1C[C@H](CNc2ccco2)C1

conformer	shape	energy above the lowest (kJ/mol)
1	C1-Si2-O5-B6 98°; Si2-O5-B6-O7 -176°; O5-B6-O7-H28 0°; O5-B6-C8-C9 -172°; C9-C10-C11-N12 69°	0.0
2	C1-Si2-O5-B6 61°; Si2-O5-B6-O7 -2°; O5-B6-O7-H28 -180°; O5-B6-C8-C9 -64°; C9-C10-C11-N12 -173°	0.9
3	C1-Si2-O5-B6 180°; Si2-O5-B6-O7 -1°; O5-B6-O7-H28 -180°; O5-B6-C8-C9 -77°; C9-C10-C11-N12 -172°	1.2
4	C1-Si2-O5-B6 114°; Si2-O5-B6-O7 0°; O5-B6-O7-H28 2°; O5-B6-C8-C9 -76°; C9-C10-C11-N12 69°	6.9
5	C1-Si2-O5-B6 116°; Si2-O5-B6-O7 1°; O5-B6-O7-H28 179°; O5-B6-C8-C9 -155°; C9-C10-C11-N12 73°	8.5

NC(=O)c1c[nH]c(CO)n1

conformer	shape	energy above the lowest (kJ/mol)
1	H11-N1-C2-O3 2°; N1-C2-C4-C5 -179°; N6-C7-C8-O9 35°; C7-C8-O9-H17 72°	0.0
2	H11-N1-C2-O3 -180°; N1-C2-C4-C5 179°; N6-C7-C8-O9 0°; C7-C8-O9-H17 -179°	0.2
3	H11-N1-C2-O3 -11°; N1-C2-C4-C5 22°; N6-C7-C8-O9 -6°; C7-C8-O9-H17 176°	30.0

Clc1ccncc1O[C@@H]1CNC[C@@H]2SCOC[C@@H]21

conformer	shape	energy above the lowest (kJ/mol)
1	C6-C7-O8-C9 15°; C7-O8-C9-C10 -168°	0.0
2	C6-C7-O8-C9 -107°; C7-O8-C9-C10 -153°	2.9
3	C6-C7-O8-C9 105°; C7-O8-C9-C10 -80°	3.3

Clc1ccncc1O[C@@H]1CNC[C@@H]2SCOC[C@H]21

conformer	shape	energy above the lowest (kJ/mol)
1	C6-C7-O8-C9 2°; C7-O8-C9-C10 -81°; O8 on C9 equatorial; S14 on C13 equatorial; C17 on C18 equatorial; C12 on C13 equatorial; C9 on C18 equatorial	0.0
2	C6-C7-O8-C9 -67°; C7-O8-C9-C10 -78°; O8 on C9 equatorial; S14 on C13 equatorial; C17 on C18 equatorial; C12 on C13 equatorial; C9 on C18 equatorial	4.0
3	C6-C7-O8-C9 -124°; C7-O8-C9-C10 -134°; O8 on C9 equatorial; S14 on C13 equatorial; C17 on C18 equatorial; C12 on C13 equatorial; C9 on C18 equatorial	7.6
4	C6-C7-O8-C9 -38°; C7-O8-C9-C10 87°; O8 on C9 equatorial; S14 on C13 equatorial; C17 on C18 equatorial; C12 on C13 equatorial; C9 on C18 equatorial	16.6

Clc1ccncc1O[C@@H]1CNC[C@H]2SCOC[C@H]12

conformer	shape	energy above the lowest (kJ/mol)
1	C6-C7-O8-C9 -9°; C7-O8-C9-C10 -71°; O8 on C9 axial; S14 on C13 equatorial; C17 on C18 equatorial; C12 on C13 equatorial; C9 on C18 equatorial	0.0
2	C6-C7-O8-C9 4°; C7-O8-C9-C10 -77°	18.6
3	C6-C7-O8-C9 6°; C7-O8-C9-C10 -78°	18.7
4	C6-C7-O8-C9 106°; C7-O8-C9-C10 -70°	28.8